# Dissociation curves, computed (isolated molecules, molecules kept rigid in the shapes that they have in contact, zero with the same shapes far apart, ±0.4 kJ/mol)

## CC#C/C=C/S and CN(C)C (trimethylamine), S···N

distance (Å)  energy (kJ/mol)
2.98          -15
3.18          -26
3.38          -28
3.58          -27
3.78          -24
4.08          -18
4.38          -14
4.88          -8
5.38          -5
6.38          -2
7.38          -1
9.38          0

## OC/C=C/CBr and N#Cc1ccccc1 (benzonitrile), Br···H

distance (Å)  energy (kJ/mol)
2.64          -18
2.84          -24
3.04          -26
3.24          -25
3.44          -23
3.74          -19
4.04          -16
4.54          -11
5.04          -7
6.04          -3
7.04          -2
9.04          0

## N/N=C/B(O)O and CO (methanol), H···O

distance (Å)  energy (kJ/mol)
1.41          -5
1.61          -28
1.81          -33
2.01          -30
2.21          -26
2.51          -19
2.81          -13
3.31          -7
3.81          -4
4.81          -2
5.81          -1
7.81          0